Geometry (computed, gas phase, Å, at the energy minimum)

C[Si](C)([C@@H]1CCc2cccc(NO)c2CC1)[C@@H](N)OC(F)(F)F, C15H23F3N2O2Si:

Rotational constants (GHz): 0.442, 0.102, 0.091

46
C15H23F3N2O2Si
C -1.421 1.185 -0.470
C -3.876 -0.436 3.201
Si 1.277 1.385 -1.228
O -1.713 -3.790 4.022
H -2.866 -0.267 -1.137
H 2.239 1.464 1.055
F 5.961 1.519 -2.163
H -0.487 -0.144 -1.861
F 5.169 0.350 -0.536
F 5.251 -0.490 -2.508
C -3.072 -1.525 3.507
H 0.962 -1.376 -0.334
H -4.410 1.025 1.723
H -4.583 -0.073 3.935
N 2.284 -0.439 -3.069
N -1.283 -3.071 2.871
C -2.871 -0.286 1.012
H -0.965 -3.700 4.617
C -1.030 -1.842 0.294
H -3.570 1.146 -0.377
H 1.134 2.812 0.787
C -2.749 0.433 -0.304
H 1.981 0.181 -3.806
H -1.195 1.700 0.469
H -1.566 1.962 -1.226
H 0.263 3.432 -2.190
C 0.105 -0.830 0.069
H -3.146 -2.019 4.461
C 1.910 2.202 0.322
H 2.757 2.848 0.093
C -0.232 0.313 -0.895
H 2.979 -0.460 -1.140
H -1.519 -2.041 -0.664
H 1.852 3.118 -2.886
C 2.664 0.261 -1.895
H 0.444 2.196 -3.429
H -0.578 -2.781 0.606
H -1.294 -3.757 2.128
C -2.167 -1.998 2.561
C 5.016 0.653 -1.835
H 3.010 -1.046 -3.423
H 0.413 -0.431 1.041
C -2.050 -1.381 1.304
C 0.924 2.647 -2.559
C -3.780 0.178 1.962
O 3.826 1.176 -2.106

C[Si](C)(/C=C/[C@@H](NC(=O)c1ncsn1)c1nnon1)CB(O)O, C10H15BN6O4SSi:

Rotational constants (GHz): 0.254, 0.169, 0.120

38
C10H15BN6O4SSi
C 1.560 3.158 -0.550
C 2.847 0.378 -0.517
H 3.395 -0.310 0.129
H 2.869 3.120 2.443
H 4.213 2.689 1.384
H -0.778 1.572 -0.141
H 0.943 2.811 -1.378
N -1.232 -2.467 -2.159
O -1.993 -0.750 4.557
H 0.468 -0.263 -2.812
O 1.167 0.244 -2.395
C -0.608 0.984 0.757
C 0.594 0.966 1.342
N -0.959 -1.544 2.858
B 1.736 -0.382 -1.310
C 3.295 2.316 1.841
H 3.558 0.854 -1.198
H -3.605 -3.989 -4.181
O 1.318 -1.613 -0.884
H 0.726 0.332 2.217
S -1.308 -3.563 -3.386
H -0.970 -1.544 0.062
N -1.123 -1.727 4.089
N -3.495 -2.582 -2.617
H 3.565 1.500 2.512
C -1.719 -0.447 2.499
N -1.813 -0.997 0.155
H -2.721 0.638 0.999
O -3.711 -0.313 -0.906
H 0.590 -1.978 -1.404
N -2.355 0.043 3.518
C -1.781 0.100 1.112
C -2.464 -2.070 -1.894
C -3.005 -3.429 -3.481
Si 2.095 1.740 0.536
H 2.437 3.646 -0.979
C -2.738 -1.032 -0.835
H 1.002 3.906 0.015

C[Si](C)(/C=C\[C@@H](NC(=O)c1ncsn1)c1nnon1)CB(O)O, C10H15BN6O4SSi:

Rotational constants (GHz): 0.248, 0.160, 0.105

38
C10H15BN6O4SSi
H -1.329 2.608 -0.272
H 2.617 0.217 -1.599
C 1.388 0.494 0.135
B -2.809 -1.019 -0.342
N 2.774 0.887 2.163
C -3.294 1.830 1.812
C 0.439 1.582 -0.307
C 2.533 1.070 0.902
H -1.272 0.425 3.930
C -2.112 -0.890 1.058
H 0.239 0.354 3.029
H 0.879 -0.234 0.763
N 2.923 -1.222 -3.317
H -3.879 1.396 2.625
N 1.575 -3.102 -3.206
H -3.086 2.871 2.065
H 2.126 -4.196 -4.921
C 1.388 -1.386 -1.424
H -3.910 1.804 0.913
C -0.791 1.777 0.181
O -2.221 -1.556 -1.446
O 3.896 1.614 2.400
N 1.929 -0.225 -1.007
N 3.478 1.893 0.320
C 1.991 -1.913 -2.693
N 4.295 2.217 1.216
H -4.405 -0.677 -1.373
O 0.499 -1.979 -0.838
S 3.356 -2.068 -4.651
H 0.841 2.225 -1.086
C 2.251 -3.321 -4.302
H -0.474 1.914 3.423
H -2.794 -1.252 1.834
Si -1.719 0.870 1.552
C -0.705 0.891 3.122
H -1.323 -1.867 -1.281
O -4.086 -0.538 -0.478
H -1.205 -1.496 1.103

C[Si](C)(CB(O)O)[C@@H]1C[C@@H]2CC[C@@H](NN)C[C@@H]2c2nc[nH]c21, C14H27BN4O2Si:

Rotational constants (GHz): 0.404, 0.181, 0.165

49
C14H27BN4O2Si
Si 1.322 -0.508 2.674
H 1.955 -1.588 4.809
H -1.050 -2.628 2.640
C 0.616 -0.706 -1.525
H -0.909 -0.160 3.600
C -1.051 1.339 -2.942
H 3.679 -0.046 2.061
O 0.053 2.918 2.610
H -3.378 -2.935 1.695
H 2.695 1.416 1.934
C 0.871 -1.193 0.964
C -0.079 0.517 3.381
H -1.224 -1.416 -2.369
H -2.662 0.458 -1.798
H 0.773 -2.584 3.977
C -2.572 -2.441 1.180
H -1.369 2.364 -5.170
H -0.316 3.559 1.998
C -1.366 -1.423 -0.261
N -1.434 0.621 -4.155
N -2.631 -1.925 -0.023
H 0.686 0.774 0.057
C -1.580 0.593 -1.725
N -1.263 1.369 -5.356
H -2.417 0.389 -4.104
C -0.549 -1.628 0.818
H 2.214 0.214 -2.642
O -1.546 1.601 1.542
H 3.210 0.838 3.514
H 0.928 -0.467 -3.629
H 0.857 1.991 -3.720
B -0.558 1.703 2.483
H -1.880 0.708 1.423
C 1.130 0.099 -2.719
H 0.987 -1.731 -1.629
N -1.338 -2.286 1.741
H 1.528 -2.060 0.807
H -1.487 2.352 -2.948
C 2.871 0.519 2.527
H 2.221 -0.018 -0.257
H 2.450 -2.584 3.441
H -1.403 1.213 -0.845
H -0.316 1.226 -5.678
C 0.467 1.466 -2.846
H 0.288 0.909 4.334
H 0.703 2.091 -1.981
C -0.923 -0.780 -1.533
C 1.146 -0.191 -0.179
C 1.650 -1.950 3.826

C[Si](C)(CB(O)O)[C@@H]1C[C@@H]2CC[C@H](NN)C[C@@H]2c2nc[nH]c21, C14H27BN4O2Si:

Rotational constants (GHz): 0.333, 0.241, 0.191

49
C14H27BN4O2Si
Si 1.622 -1.470 1.628
H -2.376 -0.481 -2.276
C -0.874 -1.991 0.275
N -1.514 -2.808 1.182
C 0.826 -0.714 -0.967
H 0.308 2.643 -3.149
C -1.882 -1.376 -0.414
H -2.439 3.403 0.512
C 0.092 1.873 -2.405
H 1.554 -3.861 2.346
H 1.804 -0.855 -1.430
H 3.567 -0.477 0.470
H -1.981 2.413 -2.509
C 1.431 -2.893 2.836
C 0.593 -1.834 0.072
C -0.240 -0.611 -2.065
H -2.808 1.208 -0.607
H 4.066 -1.291 1.947
H 1.865 0.187 3.316
H -1.077 -3.429 1.837
N -1.025 3.370 -0.876
H 2.264 2.705 0.678
N -3.118 -1.779 0.047
C 1.130 0.114 2.506
O -0.008 2.166 1.560
H -3.584 -3.179 1.582
C -1.637 -0.360 -1.477
H 0.151 -0.025 2.969
H 2.187 -2.826 3.620
C 0.101 0.496 -3.061
H 0.996 -2.774 -0.332
H -0.612 4.104 -1.438
C -2.855 -2.643 0.998
H 0.879 0.245 -0.451
C -1.238 2.186 -1.727
O 2.327 1.848 1.102
H -0.630 0.476 -3.875
H -1.214 1.046 0.076
H -0.273 -1.567 -2.597
H 1.079 0.311 -3.510
B 1.144 1.451 1.686
H -2.994 3.802 -0.967
H -0.077 2.781 0.807
C -1.761 1.040 -0.864
C 3.404 -1.364 1.082
N -2.218 3.931 -0.322
H 0.886 1.931 -1.657
H 0.459 -2.875 3.334
H 3.700 -2.244 0.508

C[Si](C)(CB(O)O)[C@@H]1C[C@H]2CC[C@@H](NN)C[C@@H]2c2nc[nH]c21, C14H27BN4O2Si:

Rotational constants (GHz): 0.398, 0.206, 0.192

49
C14H27BN4O2Si
C -0.255 -1.012 -1.581
H 4.159 -1.880 2.089
C -1.339 3.521 -1.932
H -2.209 4.279 1.104
H 0.444 2.340 1.389
C -2.090 -0.210 0.400
N 0.481 -1.304 -2.713
C -0.224 -1.779 -0.300
C -1.048 0.083 -1.788
N -0.808 0.461 -3.089
C 1.432 -2.263 1.560
H -3.509 3.249 0.503
H -1.916 -2.242 2.050
H -1.019 -1.034 2.948
C -2.486 3.246 0.883
H -1.173 1.275 -3.548
Si -1.300 2.504 -0.358
C 0.122 -0.397 -3.592
C 1.175 -2.315 0.057
N 3.773 -2.529 1.411
H 2.805 0.197 -0.146
H 0.489 -0.319 -4.601
H -2.804 -0.993 0.123
H 4.444 -3.272 1.275
N 2.563 -3.122 1.903
H 0.389 -2.854 3.361
H 1.648 -1.227 1.851
H -2.272 3.391 -2.485
H -0.096 -3.706 1.907
C -1.923 0.760 -0.791
H 2.283 1.223 -2.168
C 0.184 -2.724 2.295
H -2.480 2.695 1.825
H 1.269 -3.355 -0.258
H -2.520 0.314 1.258
C -0.961 -1.713 2.094
H -0.499 3.258 -2.577
H 1.942 -1.766 -0.482
H 0.729 3.622 0.221
H -1.246 4.582 -1.695
H 2.606 -3.204 2.913
C -0.784 -0.886 0.816
H -2.915 0.935 -1.227
H -0.043 -0.106 1.008
O 2.218 0.785 0.335
O 1.708 1.872 -1.758
C 0.446 2.568 0.321
B 1.513 1.687 -0.414
H -0.905 -2.635 -0.394